Reaction energies, calculated (gas phase, 298.15 K, from a machine-learned potential, ±0.02 eV)

| reaction | type | ΔH (eV) | ΔG (eV) |
| --- | --- | --- | --- |
| CC#CC(C)N + [H][H] (hydrogen) = CC=CC(C)N | hydrogenation of the C#C bond to C=C | -1.716 | -1.292 |
| CC#CC(C)N + C (methane) = CC (ethane) + CC#CCN | exchange of groups with methane | 0.236 | 0.194 |
| CC#CC(C)N + ClCl (chlorine) = CC#CC(N)CCl + Cl (hydrogen chloride) | chlorination of a saturated carbon | -1.223 | -1.200 |
| CC#CC(C)N + ClCl (chlorine) = CC(N)C#CCCl + Cl (hydrogen chloride) | chlorination of a saturated carbon | -1.057 | -1.025 |
| CC#CC(C)N + C (methane) = CC#CC + CCN (ethylamine) | exchange of groups with methane | 0.174 | 0.130 |
| CC#CC(N)CSC + ClCl (chlorine) = CSCC(N)C#CCCl + Cl (hydrogen chloride) | chlorination of a saturated carbon | -1.072 | -1.023 |
| CC#CC(N)CSC + ClCl (chlorine) = CC#CC(N)C(Cl)SC + Cl (hydrogen chloride) | chlorination of a saturated carbon | -1.254 | -1.229 |
| CC#CC(N)CSC + OO (hydrogen peroxide) = CC#CC(N)CS(C)=O + O (water) | oxidation of the sulfur atom with hydrogen peroxide | -2.247 | -2.158 |
| CC#CC(N)CSC + [H][H] (hydrogen) = CC=CC(N)CSC | hydrogenation of the C#C bond to C=C | -1.732 | -1.307 |
| CC#CC(N)CSC + C (methane) = CC#CCN + CCSC | exchange of groups with methane | 0.256 | 0.143 |
| CC(=O)C(N)CCN + O (water) = CC(O)(O)C(N)CCN | hydration of the carbonyl group | -0.334 | 0.191 |
| CC(=O)C(N)CCN + NO (hydroxylamine) = CC(=NO)C(N)CCN + O (water) | oxime formation | -0.492 | -0.415 |
| CC(=O)C(N)CCN + ClCl (chlorine) = CC(=O)C(N)(Cl)CCN + Cl (hydrogen chloride) | chlorination of a saturated carbon | -1.555 | -1.489 |
| CC(=O)C(N)CCN + [H][H] (hydrogen) = CC(O)C(N)CCN | hydrogenation of the C=O bond | -0.621 | -0.204 |
| CC(=O)C(N)CCN + C#N (hydrogen cyanide) = CC(O)(C#N)C(N)CCN | addition of hydrogen cyanide to the carbonyl group | -0.541 | -0.030 |
| CC(=O)C(N)CCN + CO (methanol) = COC(C)(O)C(N)CCN | addition of methanol to the carbonyl group | -0.458 | 0.186 |
| CC(=O)C(N)CCN + C (methane) = CC(C)=O (acetone) + NCCCN | exchange of groups with methane | 0.221 | 0.125 |
| CC(=O)C(N)CCN + ClCl (chlorine) = CC(=O)C(N)C(Cl)CN + Cl (hydrogen chloride) | chlorination of a saturated carbon | -1.401 | -1.333 |
| CC(=O)C(N)CS + C#N (hydrogen cyanide) = CC(O)(C#N)C(N)CS | addition of hydrogen cyanide to the carbonyl group | -0.574 | -0.083 |
| CC(=O)C(N)CS + CO (methanol) = COC(C)(O)C(N)CS | addition of methanol to the carbonyl group | -0.512 | 0.061 |
| CC(=O)C(N)CS + C (methane) = CC(=O)C(C)N + CS (methanethiol) | exchange of groups with methane | 0.213 | 0.067 |
| CC(=O)C(N)CS + CN (methylamine) = CN=C(C)C(N)CS + O (water) | imine formation with methylamine | -0.023 | -0.010 |
| CC(=O)C(N)CS + ClCl (chlorine) = CC(=O)C(N)C(S)Cl + Cl (hydrogen chloride) | chlorination of a saturated carbon | -1.240 | -1.206 |
| CC(=O)C(N)CS + NO (hydroxylamine) = CC(=NO)C(N)CS + O (water) | oxime formation | -0.435 | -0.396 |
| CC(=O)C(N)CS + [H][H] (hydrogen) = CC(O)C(N)CS | hydrogenation of the C=O bond | -0.645 | -0.258 |
| CC(=O)C(N)CS + C (methane) = CC(C)=O (acetone) + NCCS | exchange of groups with methane | 0.231 | 0.098 |